## Bonds broken and formed (calculated, isolated molecules, 298.15 K, bond dissociation enthalpies in kJ/mol, ±3 kJ/mol)

CC(=O)Oc1ccc2cccc(C(C)C)c2c1 + Cl (hydrogen chloride) → CC(=O)Oc1ccc2cccc(C(C)(C)Cl)c2c1 + [H][H] (hydrogen); broken C-H in CC(=O)Oc1ccc2cccc(C(C)C)c2c1 370.8, Cl-H in Cl (hydrogen chloride) 431.1; formed C-Cl in CC(=O)Oc1ccc2cccc(C(C)(C)Cl)c2c1 303.6, H-H in [H][H] (hydrogen) 435.4; ΔH 801.9 - 739.0 = 62.9 kJ/mol